Vibrations (computed, isolated molecules, harmonic):

C=C/C=C(\Br)C(=O)c1ccccc1, C11H9BrO

Vibrational wavenumbers, cm⁻¹: 34, 52, 79, 116, 140, 152, 180, 235, 270, 349, 356, 412, 419, 437, 532, 623, 652, 664, 673, 707, 725, 803, 826, 867, 921, 949, 952, 973, 998, 1013, 1017, 1025, 1046, 1091, 1107, 1175, 1198, 1207, 1282, 1309, 1322, 1328, 1353, 1451, 1481, 1527, 1618, 1627, 1648, 1670, 1718, 3149, 3162, 3184, 3191, 3194, 3199, 3206, 3212, 3248
Zero-point energy: 437 kJ/mol
Entropy at 298.15 K (vibrations below 60 cm^-1 counted as 60): 466.6 J/(mol K)
Rotational constants (GHz): 0.966, 0.347, 0.274

CN(C)c1cccc(-c2ccc(Cl)cc2)c1, C14H14ClN

Vibrational wavenumbers, cm⁻¹: 44, 49, 57, 88, 134, 156, 178, 195, 236, 259, 289, 294, 342, 387, 418, 424, 462, 482, 499, 539, 552, 624, 647, 670, 708, 731, 744, 790, 834, 842, 847, 873, 888, 967, 978, 983, 985, 1010, 1034, 1071, 1086, 1121, 1121, 1122, 1135, 1157, 1191, 1197, 1204, 1269, 1290, 1304, 1321, 1338, 1356, 1385, 1423, 1449, 1473, 1489, 1497, 1503, 1519, 1526, 1538, 1544, 1610, 1629, 1644, 1654, 2980, 2987, 3087, 3089, 3134, 3143, 3182, 3186, 3189, 3201, 3211, 3212, 3216, 3226
Zero-point energy: 643 kJ/mol
Entropy at 298.15 K (vibrations below 60 cm^-1 counted as 60): 505.1 J/(mol K)
Rotational constants (GHz): 1.286, 0.193, 0.171

BrCC[C@H](Br)Cc1ccccc1, C10H12Br2

Vibrational wavenumbers, cm⁻¹: 22, 28, 58, 61, 107, 182, 192, 233, 296, 344, 357, 410, 464, 516, 548, 590, 628, 655, 712, 766, 806, 840, 860, 881, 931, 960, 988, 1007, 1019, 1025, 1050, 1054, 1103, 1124, 1156, 1171, 1179, 1200, 1211, 1233, 1274, 1306, 1330, 1345, 1350, 1368, 1410, 1467, 1484, 1488, 1493, 1533, 1633, 1654, 3028, 3052, 3079, 3099, 3107, 3118, 3169, 3170, 3174, 3187, 3197, 3208
Zero-point energy: 513 kJ/mol
Entropy at 298.15 K (vibrations below 60 cm^-1 counted as 60): 478.1 J/(mol K)
Rotational constants (GHz): 0.522, 0.323, 0.223